Geometry and vibrations (calculated, isolated molecules, Å, at the energy minimum)

**CC(C)N1CCC(C#N)CC1, C9H16N2**

Harmonic vibrations (cm^-1): 59, 65, 144, 149, 220, 235, 249, 276, 285, 312, 372, 395, 455, 460, 484, 566, 584, 666, 759, 824, 834, 876, 923, 925, 932, 954, 995, 1027, 1066, 1081, 1108, 1125, 1150, 1158, 1178, 1214, 1217, 1263, 1271, 1329, 1342, 1359, 1362, 1365, 1383, 1391, 1402, 1408, 1426, 1436, 1477, 1490, 1491, 1496, 1506, 1509, 1512, 1521, 2286, 2942, 2949, 3033, 3038, 3041, 3053, 3054, 3072, 3080, 3100, 3108, 3109, 3111, 3117, 3118, 3129
Zero-point energy: 152.1 kcal/mol
Entropy at 298.15 K (vibrations below 60 cm^-1 counted as 60): 432.2 J/(mol K)
Rotational constants (GHz): 2.022, 0.692, 0.662

27
CC(C)N1CCC(C#N)CC1 C9H16N2
C 0.357 1.068 -2.272
H -0.168 1.078 2.399
H 2.175 0.305 0.569
H 2.343 1.570 -1.566
H 0.026 -2.999 1.012
H -0.483 -2.659 2.674
C -0.608 0.083 2.450
C -0.708 -0.001 -1.993
C -0.505 -2.294 1.648
N -0.570 3.447 -1.659
H 1.159 -1.012 1.954
H -0.577 -0.243 3.490
H -0.348 -0.947 -2.396
H -1.369 0.782 -0.105
H -1.673 -0.942 -0.329
C 0.140 -0.918 1.570
C -0.161 2.402 -1.940
H -1.640 0.256 -2.496
H -1.655 0.157 2.158
N 0.305 -0.504 0.170
H 2.056 -0.154 -1.837
H 0.905 1.526 0.429
H -1.550 -2.266 1.338
C -0.942 -0.153 -0.498
C 1.274 0.573 0.017
H 0.601 1.080 -3.335
C 1.616 0.766 -1.451

**C=Cc1cc(=O)c2ccccc2o1, C11H8O2**

Harmonic vibrations (cm^-1): 76, 101, 147, 172, 206, 273, 293, 386, 433, 442, 511, 515, 539, 546, 619, 671, 686, 754, 756, 772, 789, 871, 873, 886, 955, 966, 983, 1008, 1009, 1041, 1060, 1108, 1140, 1168, 1185, 1254, 1270, 1321, 1332, 1356, 1423, 1451, 1504, 1513, 1614, 1637, 1662, 1696, 1718, 3167, 3190, 3193, 3201, 3211, 3216, 3219, 3264
Zero-point energy: 100.6 kcal/mol
Entropy at 298.15 K (vibrations below 60 cm^-1 counted as 60): 412.6 J/(mol K)
Rotational constants (GHz): 1.404, 0.681, 0.458

21
C=Cc1cc(=O)c2ccccc2o1 C11H8O2
H 0.399 -1.977 2.410
O -0.081 -3.189 0.105
H 0.857 2.412 4.073
C 0.584 0.657 2.950
C 0.253 -1.350 1.544
C -0.270 1.283 -1.616
C -0.193 -1.018 -0.843
C -0.456 -1.452 -2.148
H 0.520 2.651 2.268
C -0.104 0.348 -0.596
O 0.149 0.853 0.648
C 0.320 -0.006 1.680
C -0.528 0.834 -2.897
C -0.622 -0.537 -3.168
C 0.657 1.982 3.104
C -0.012 -1.979 0.262
H -0.521 -2.517 -2.317
H -0.825 -0.874 -4.174
H -0.194 2.336 -1.384
H -0.658 1.551 -3.694
H 0.722 -0.008 3.792

**CC[C@@H]1CC[C@@H](S(C)(=O)=O)[C@H]1C(=O)Oc1nnno1, C10H15N3O5S**

Harmonic vibrations (cm^-1): 21, 35, 54, 57, 71, 78, 116, 120, 148, 174, 205, 208, 227, 236, 252, 297, 320, 338, 351, 365, 414, 435, 472, 489, 501, 575, 618, 660, 680, 703, 715, 726, 758, 773, 793, 842, 856, 908, 909, 936, 968, 980, 982, 986, 991, 1013, 1041, 1050, 1081, 1104, 1125, 1136, 1156, 1162, 1196, 1204, 1214, 1248, 1276, 1284, 1303, 1327, 1340, 1352, 1355, 1356, 1364, 1378, 1391, 1401, 1422, 1423, 1459, 1470, 1489, 1493, 1509, 1510, 1513, 1615, 1836, 3010, 3012, 3040, 3052, 3061, 3062, 3067, 3096, 3099, 3112, 3118, 3121, 3141, 3167, 3185
Zero-point energy: 166.2 kcal/mol
Entropy at 298.15 K (vibrations below 60 cm^-1 counted as 60): 582.0 J/(mol K)
Rotational constants (GHz): 0.500, 0.273, 0.200

34
CC[C@@H]1CC[C@@H](S(C)(=O)=O)[C@H]1C(=O)Oc1nnno1 C10H15N3O5S
H 4.142 1.300 -1.597
H -3.771 -2.129 0.770
N 1.684 0.110 4.058
N 0.815 -1.718 4.876
H -2.382 1.135 -0.431
H -1.058 1.810 -2.359
C 3.309 0.599 -1.590
H 0.124 -0.987 -2.518
O 0.967 -0.127 1.844
H 1.800 2.130 -1.398
H 1.214 -0.719 -0.521
O 0.463 -1.629 3.498
C 0.896 0.250 -0.899
H -1.851 0.330 -2.915
C -0.246 0.783 -0.004
O -1.038 -1.925 0.126
C -0.269 0.351 1.431
C -1.556 0.503 -0.754
C -3.462 -1.101 0.595
H -0.158 1.875 0.048
O -2.615 -1.692 -1.780
C -1.135 0.732 -2.205
C 1.034 -0.503 3.125
H 2.350 1.456 0.126
H -3.126 -0.634 1.515
H 3.634 -0.304 -1.073
S -2.106 -1.213 -0.528
C 2.091 1.198 -0.903
O -1.182 0.461 2.192
H -4.264 -0.541 0.122
C 0.244 0.071 -2.291
H 0.852 0.510 -3.081
N 1.508 -0.712 5.145
H 3.092 0.329 -2.624

**CC[C@@H]1CC[C@H](S(C)(=O)=O)[C@@H]1C(=O)Oc1nnno1, C10H15N3O5S**

Harmonic vibrations (cm^-1): 19, 36, 48, 69, 79, 93, 101, 117, 137, 158, 171, 198, 215, 232, 244, 267, 310, 336, 343, 356, 408, 436, 481, 507, 536, 551, 592, 663, 683, 703, 726, 740, 774, 798, 816, 823, 862, 882, 898, 947, 963, 977, 977, 988, 995, 1004, 1049, 1058, 1069, 1081, 1120, 1142, 1166, 1178, 1189, 1223, 1238, 1268, 1283, 1295, 1300, 1312, 1338, 1355, 1357, 1362, 1380, 1388, 1395, 1407, 1423, 1424, 1461, 1466, 1496, 1503, 1512, 1516, 1519, 1611, 1841, 3016, 3035, 3039, 3056, 3067, 3072, 3075, 3087, 3108, 3110, 3116, 3123, 3143, 3163, 3170
Zero-point energy: 166.4 kcal/mol
Entropy at 298.15 K (vibrations below 60 cm^-1 counted as 60): 584.0 J/(mol K)
Rotational constants (GHz): 0.446, 0.314, 0.230

34
CC[C@@H]1CC[C@H](S(C)(=O)=O)[C@@H]1C(=O)Oc1nnno1 C10H15N3O5S
C -0.932 2.054 -0.061
C -2.031 -1.881 0.747
H -0.962 3.142 -0.057
O -0.479 -1.540 -2.337
N -2.769 -1.933 1.806
O 0.575 -1.976 0.765
C 0.293 1.549 0.723
H 2.879 -0.607 -2.687
H 2.163 -1.806 -1.546
S 0.518 -0.579 -2.715
H 2.132 1.625 2.815
H 1.340 1.382 -1.784
C 1.311 0.924 2.968
N -3.344 -3.178 1.719
C -0.811 1.487 -1.492
H -0.280 2.331 2.617
C 0.060 -0.971 0.384
H 2.141 -2.109 -3.304
H 1.822 0.084 0.142
C 0.522 0.720 -1.495
H 1.643 -0.061 2.640
O 0.464 0.048 -4.002
H 1.106 2.270 0.590
H 1.120 0.863 4.038
C 0.768 0.288 -0.040
N -2.974 -3.803 0.700
C 0.064 1.374 2.218
C 2.098 -1.346 -2.529
O -2.074 -2.956 -0.010
H -1.847 1.701 0.410
H -0.753 0.668 2.383
H -0.811 2.253 -2.262
H -1.628 0.800 -1.705
O -1.321 -0.817 0.362